Effects of one substituent (calculated, gas phase, 298.15 K, ±0.6 kcal/mol)

**Bond dissociation enthalpy**

| substituent | molecule | product | bond dissociation enthalpy (kcal/mol) |
| --- | --- | --- | --- |
| methylthio | CSCC(Cl)C(F)F | CSC[C](Cl)C(F)F + [H] | 95.8 |
| ethyl | CCCC(Cl)C(F)F | CCC[C](Cl)C(F)F + [H] | 96.9 |
| mercapto | FC(F)C(Cl)CS | FC(F)[C](Cl)CS + [H] | 96.9 |
| H | CC(Cl)C(F)F | C[C](Cl)C(F)F + [H] | 96.9 |
| 4-methoxyphenyl | COc1ccc(CC(Cl)C(F)F)cc1 | COc1ccc(C[C](Cl)C(F)F)cc1 + [H] | 97.4 |
| formyl | O=CCC(Cl)C(F)F | O=CC[C](Cl)C(F)F + [H] | 97.7 |

| substituent | molecule | product | bond dissociation enthalpy (kcal/mol) |
| --- | --- | --- | --- |
| vinyl | C=CCC(N)CC=O | [CH2]C=C + N[CH]CC=O | 67.4 |
| phenyl | NC(CC=O)Cc1ccccc1 | N[CH]CC=O + [CH2]c1ccccc1 | 71.7 |
| ethynyl | C#CCC(N)CC=O | C#C[CH2] + N[CH]CC=O | 72.5 |
| dimethylamino | CN(C)CC(N)CC=O | [CH2]N(C)C + N[CH]CC=O | 75.6 |
| formyl | NC(CC=O)CC=O | N[CH]CC=O + [CH2]C=O | 75.7 |
| methylthio | CSCC(N)CC=O | [CH2]SC + N[CH]CC=O | 76.0 |
| cyano | N#CCC(N)CC=O | [CH2]C#N + N[CH]CC=O | 76.6 |
| amino | NCC(N)CC=O | [CH2]N + N[CH]CC=O | 76.7 |
| acetyl | CC(=O)CC(N)CC=O | [CH2]C(C)=O + N[CH]CC=O | 77.3 |
| mercapto | NC(CS)CC=O | N[CH]CC=O + [CH2]S | 77.5 |
| acetamido | CC(=O)NCC(N)CC=O | [CH2]NC(C)=O + N[CH]CC=O | 78.4 |
| methoxycarbonyl | COC(=O)CC(N)CC=O | [CH2]C(=O)OC + N[CH]CC=O | 79.4 |
| cyclopropyl | NC(CC=O)CC1CC1 | N[CH]CC=O + [CH2]C1CC1 | 79.5 |
| methoxy | COCC(N)CC=O | [CH2]OC + N[CH]CC=O | 80.0 |
| tert-butyl | CC(C)(C)CC(N)CC=O | [CH2]C(C)(C)C + N[CH]CC=O | 80.0 |
| carboxy | NC(CC=O)CC(=O)O | N[CH]CC=O + [CH2]C(=O)O | 80.3 |
| ethyl | CCCC(N)CC=O | [CH2]CC + N[CH]CC=O | 80.9 |
| hydroxy | NC(CO)CC=O | N[CH]CC=O + [CH2]O | 81.3 |
| isopropyl | CC(C)CC(N)CC=O | [CH2]C(C)C + N[CH]CC=O | 81.5 |
| carbamoyl | NC(=O)CC(N)CC=O | [CH2]C(N)=O + N[CH]CC=O | 81.7 |
| methyl | CCC(N)CC=O | [CH2]C + N[CH]CC=O | 81.9 |
| acetoxy | CC(=O)OCC(N)CC=O | [CH2]OC(C)=O + N[CH]CC=O | 82.0 |
| aminomethyl | NCCC(N)CC=O | [CH2]CN + N[CH]CC=O | 82.1 |
| chloro | NC(CCl)CC=O | N[CH]CC=O + [CH2]Cl | 82.1 |
| hydroxymethyl | NC(CC=O)CCO | N[CH]CC=O + [CH2]CO | 82.8 |
| benzyl | NC(CC=O)CCc1ccccc1 | N[CH]CC=O + [CH2]Cc1ccccc1 | 83.0 |
| bromo | NC(CBr)CC=O | N[CH]CC=O + [CH2]Br | 83.0 |
| nitro | NC(CC=O)C[N+](=O)[O-] | N[CH]CC=O + [CH2][N+](=O)[O-] | 83.1 |
| H | CC(N)CC=O | [CH3] + N[CH]CC=O | 83.2 |
| fluoro | NC(CF)CC=O | N[CH]CC=O + [CH2]F | 84.7 |
| trifluoromethyl | NC(CC=O)CC(F)(F)F | N[CH]CC=O + [CH2]C(F)(F)F | 85.0 |
| methylsulfonyl | CS(=O)(=O)CC(N)CC=O | [CH2]S(C)(=O)=O + N[CH]CC=O | 86.3 |

**Deprotonation enthalpy**

| substituent | molecule | product | deprotonation enthalpy (kcal/mol) |
| --- | --- | --- | --- |
| 4-nitrophenyl | CNC(=O)C(N)c1ccc([N+](=O)[O-])cc1 | C[N-]C(=O)C(N)c1ccc([N+](=O)[O-])cc1 | 345.0 |
| cyano | CNC(=O)C(N)C#N | C[N-]C(=O)C(N)C#N | 345.1 |
| methylsulfonyl | CNC(=O)C(N)S(C)(=O)=O | C[N-]C(=O)C(N)S(C)(=O)=O | 345.6 |
| 4-cyanophenyl | CNC(=O)C(N)c1ccc(C#N)cc1 | C[N-]C(=O)C(N)c1ccc(C#N)cc1 | 345.7 |
| 4-(trifluoromethyl)phenyl | CNC(=O)C(N)c1ccc(C(F)(F)F)cc1 | C[N-]C(=O)C(N)c1ccc(C(F)(F)F)cc1 | 348.1 |
| bromo | CNC(=O)C(N)Br | C[N-]C(=O)C(N)Br | 348.7 |
| trifluoromethyl | CNC(=O)C(N)C(F)(F)F | C[N-]C(=O)C(N)C(F)(F)F | 348.8 |
| carbamoyl | CNC(=O)C(N)C(N)=O | C[N-]C(=O)C(N)C(N)=O | 349.1 |
| 4-pyridyl | CNC(=O)C(N)c1ccncc1 | C[N-]C(=O)C(N)c1ccncc1 | 349.3 |
| cyanomethyl | CNC(=O)C(N)CC#N | C[N-]C(=O)C(N)CC#N | 349.4 |
| chloro | CNC(=O)C(N)Cl | C[N-]C(=O)C(N)Cl | 349.9 |
| formyl | CNC(=O)C(N)C=O | C[N-]C(=O)C(N)C=O | 350.3 |
| acetamido | CNC(=O)C(N)NC(C)=O | C[N-]C(=O)C(N)NC(C)=O | 351.1 |
| 4-fluorophenyl | CNC(=O)C(N)c1ccc(F)cc1 | C[N-]C(=O)C(N)c1ccc(F)cc1 | 351.6 |
| methoxycarbonyl | CNC(=O)C(N)C(=O)OC | C[N-]C(=O)C(N)C(=O)OC | 352.0 |
| acetoxy | CNC(=O)C(N)OC(C)=O | C[N-]C(=O)C(N)OC(C)=O | 352.8 |
| silyl | CNC(=O)C(N)[SiH3] | C[N-]C(=O)C(N)[SiH3] | 353.8 |
| methylthio | CNC(=O)C(N)SC | C[N-]C(=O)C(N)SC | 353.9 |
| ethynyl | C#CC(N)C(=O)NC | C#CC(N)C(=O)[N-]C | 354.4 |
| 2-furyl | CNC(=O)C(N)c1ccco1 | C[N-]C(=O)C(N)c1ccco1 | 354.8 |
| 4-methoxyphenyl | CNC(=O)C(N)c1ccc(OC)cc1 | C[N-]C(=O)C(N)c1ccc(OC)cc1 | 354.8 |
| 4-methylphenyl | CNC(=O)C(N)c1ccc(C)cc1 | C[N-]C(=O)C(N)c1ccc(C)cc1 | 355.0 |
| phenyl | CNC(=O)C(N)c1ccccc1 | C[N-]C(=O)C(N)c1ccccc1 | 355.1 |
| tert-butyl | CNC(=O)C(N)C(C)(C)C | C[N-]C(=O)C(N)C(C)(C)C | 355.8 |
| propargyl | C#CCC(N)C(=O)NC | C#CCC(N)C(=O)[N-]C | 355.9 |
| benzyl | CNC(=O)C(N)Cc1ccccc1 | C[N-]C(=O)C(N)Cc1ccccc1 | 356.2 |
| propynyl | CC#CC(N)C(=O)NC | CC#CC(N)C(=O)[N-]C | 356.4 |
| vinyl | C=CC(N)C(=O)NC | C=CC(N)C(=O)[N-]C | 356.4 |
| methoxy | CNC(=O)C(N)OC | C[N-]C(=O)C(N)OC | 356.5 |
| isopropenyl | C=C(C)C(N)C(=O)NC | C=C(C)C(N)C(=O)[N-]C | 356.5 |
| trimethylsilyl | CNC(=O)C(N)[Si](C)(C)C | C[N-]C(=O)C(N)[Si](C)(C)C | 356.8 |
| methoxymethyl | CNC(=O)C(N)COC | C[N-]C(=O)C(N)COC | 357.0 |
| 4-aminophenyl | CNC(=O)C(N)c1ccc(N)cc1 | C[N-]C(=O)C(N)c1ccc(N)cc1 | 357.1 |
| isopropyl | CNC(=O)C(N)C(C)C | C[N-]C(=O)C(N)C(C)C | 357.3 |
| allyl | C=CCC(N)C(=O)NC | C=CCC(N)C(=O)[N-]C | 357.3 |
| cyclobutyl | CNC(=O)C(N)C1CCC1 | C[N-]C(=O)C(N)C1CCC1 | 357.4 |
| ethyl | CCC(N)C(=O)NC | CCC(N)C(=O)[N-]C | 357.6 |
| dimethylamino | CNC(=O)C(N)N(C)C | C[N-]C(=O)C(N)N(C)C | 357.7 |
| methyl | CNC(=O)C(C)N | C[N-]C(=O)C(C)N | 358.6 |
| H | CNC(=O)CN | C[N-]C(=O)CN | 359.1 |